## Reaction energies, computed (gas phase, 298.15 K, from a machine-learned potential, ±0.9 kcal/mol)

{"reaction": "CC(=O)Nc1c[nH]c2cc([N+](=O)[O-])ccc12 + nitric acid, O[N+](=O)[O-] -> CC(=O)Nc1c[nH]c2cc([N+](=O)[O-])cc([N+](=O)[O-])c12 + water, O", "type": "nitration of the aromatic ring with nitric acid", "heat_of_reaction_kcal_per_mol": -28.9}
{"reaction": "CC(=O)Nc1c[nH]c2cc([N+](=O)[O-])ccc12 + chlorine, ClCl -> CC(=O)Nc1c[nH]c2cc([N+](=O)[O-])cc(Cl)c12 + hydrogen chloride, Cl", "type": "chlorination of the aromatic ring", "heat_of_reaction_kcal_per_mol": -29.6}
{"reaction": "CC(=O)Nc1c[nH]c2cc([N+](=O)[O-])ccc12 + chlorine, ClCl -> O=C(CCl)Nc1c[nH]c2cc([N+](=O)[O-])ccc12 + hydrogen chloride, Cl", "type": "chlorination of a saturated carbon", "heat_of_reaction_kcal_per_mol": -26.9}
{"reaction": "CC(=O)Nc1c[nH]c2cc([N+](=O)[O-])ccc12 + 3 hydrogen, [H][H] -> CC(=O)Nc1c[nH]c2cc(N)ccc12 + 2 water, O", "type": "reduction of the nitro group with hydrogen", "heat_of_reaction_kcal_per_mol": -106.9}
{"reaction": "CC(=O)Nc1ccc2c(Br)c[nH]c2c1 + water, O -> acetic acid, CC(=O)O + Nc1ccc2c(Br)c[nH]c2c1", "type": "hydrolysis of the C(=O)-N bond", "heat_of_reaction_kcal_per_mol": 2.9}
{"reaction": "CC(=O)Nc1ccc2c(Br)c[nH]c2c1 + nitric acid, O[N+](=O)[O-] -> CC(=O)Nc1cc2[nH]cc(Br)c2cc1[N+](=O)[O-] + water, O", "type": "nitration of the aromatic ring with nitric acid", "heat_of_reaction_kcal_per_mol": -30.7}
{"reaction": "CC(=O)Nc1ccc2c(Br)c[nH]c2c1 + nitric acid, O[N+](=O)[O-] -> CC(=O)Nc1cc([N+](=O)[O-])c2c(Br)c[nH]c2c1 + water, O", "type": "nitration of the aromatic ring with nitric acid", "heat_of_reaction_kcal_per_mol": -24.8}
{"reaction": "CC(=O)Nc1ccc2c(Br)c[nH]c2c1 + chlorine, ClCl -> CC(=O)Nc1ccc2c(Br)c(Cl)[nH]c2c1 + hydrogen chloride, Cl", "type": "chlorination of the aromatic ring", "heat_of_reaction_kcal_per_mol": -27.0}
{"reaction": "CC(=O)Nc1ccc2c(C#N)c[nH]c2c1 + chlorine, ClCl -> N#Cc1c[nH]c2cc(NC(=O)CCl)ccc12 + hydrogen chloride, Cl", "type": "chlorination of a saturated carbon", "heat_of_reaction_kcal_per_mol": -26.9}
{"reaction": "CC(=O)Nc1ccc2c(C#N)c[nH]c2c1 + water, O -> acetic acid, CC(=O)O + N#Cc1c[nH]c2cc(N)ccc12", "type": "hydrolysis of the C(=O)-N bond", "heat_of_reaction_kcal_per_mol": 2.7}
{"reaction": "CC(=O)Nc1ccc2c(C#N)c[nH]c2c1 + water, O -> CC(=O)Nc1ccc2c(C(N)=O)c[nH]c2c1", "type": "addition of water to the C≡N bond", "heat_of_reaction_kcal_per_mol": -16.9}
{"reaction": "CC(=O)Nc1ccc2c(C#N)c[nH]c2c1 + nitric acid, O[N+](=O)[O-] -> CC(=O)Nc1cc2[nH]cc(C#N)c2cc1[N+](=O)[O-] + water, O", "type": "nitration of the aromatic ring with nitric acid", "heat_of_reaction_kcal_per_mol": -29.4}
{"reaction": "CC(=O)Nc1ccc2c(C(N)=O)c[nH]c2c1 + water, O -> acetic acid, CC(=O)O + NC(=O)c1c[nH]c2cc(N)ccc12", "type": "hydrolysis of the C(=O)-N bond", "heat_of_reaction_kcal_per_mol": 2.9}
{"reaction": "CC(=O)Nc1ccc2c(C(N)=O)c[nH]c2c1 + water, O -> CC(=O)Nc1ccc2c(C(=O)O)c[nH]c2c1 + ammonia, N", "type": "hydrolysis of the C(=O)-N bond", "heat_of_reaction_kcal_per_mol": -1.3}
{"reaction": "CC(=O)Nc1ccc2c(C(N)=O)c[nH]c2c1 + methane, C -> ethane, CC + NC(=O)c1c[nH]c2cc(NC=O)ccc12", "type": "exchange of groups with methane", "heat_of_reaction_kcal_per_mol": 8.5}
{"reaction": "CC(=O)Nc1ccc2c(C(N)=O)c[nH]c2c1 + chlorine, ClCl -> CC(=O)Nc1cc(Cl)c2c(C(N)=O)c[nH]c2c1 + hydrogen chloride, Cl", "type": "chlorination of the aromatic ring", "heat_of_reaction_kcal_per_mol": -26.5}
{"reaction": "CC(=O)Nc1ccc2c(C=O)c[nH]c2c1 + nitric acid, O[N+](=O)[O-] -> CC(=O)Nc1cc2[nH]cc(C=O)c2cc1[N+](=O)[O-] + water, O", "type": "nitration of the aromatic ring with nitric acid", "heat_of_reaction_kcal_per_mol": -30.1}
{"reaction": "CC(=O)Nc1ccc2c(C=O)c[nH]c2c1 + nitric acid, O[N+](=O)[O-] -> CC(=O)Nc1ccc2c(C=O)c[nH]c2c1[N+](=O)[O-] + water, O", "type": "nitration of the aromatic ring with nitric acid", "heat_of_reaction_kcal_per_mol": -29.7}
{"reaction": "CC(=O)Nc1ccc2c(C=O)c[nH]c2c1 + methylamine, CN -> CN=Cc1c[nH]c2cc(NC(C)=O)ccc12 + water, O", "type": "imine formation with methylamine", "heat_of_reaction_kcal_per_mol": -2.3}
{"reaction": "CC(=O)Nc1ccc2c(C=O)c[nH]c2c1 + water, O -> acetic acid, CC(=O)O + Nc1ccc2c(C=O)c[nH]c2c1", "type": "hydrolysis of the C(=O)-N bond", "heat_of_reaction_kcal_per_mol": 2.9}
{"reaction": "CC(=O)Nc1ccc2c(CN)c[nH]c2c1 + methane, C -> CC(=O)Nc1ccc2c(C)c[nH]c2c1 + methylamine, CN", "type": "exchange of groups with methane", "heat_of_reaction_kcal_per_mol": 4.2}
{"reaction": "CC(=O)Nc1ccc2c(CN)c[nH]c2c1 + chlorine, ClCl -> NCc1c[nH]c2cc(NC(=O)CCl)ccc12 + hydrogen chloride, Cl", "type": "chlorination of a saturated carbon", "heat_of_reaction_kcal_per_mol": -27.3}
{"reaction": "CC(=O)Nc1ccc2c(CN)c[nH]c2c1 + chlorine, ClCl -> CC(=O)Nc1cc(Cl)c2c(CN)c[nH]c2c1 + hydrogen chloride, Cl", "type": "chlorination of the aromatic ring", "heat_of_reaction_kcal_per_mol": -29.9}
{"reaction": "CC(=O)Nc1ccc2c(CN)c[nH]c2c1 + nitric acid, O[N+](=O)[O-] -> CC(=O)Nc1cc([N+](=O)[O-])c2c(CN)c[nH]c2c1 + water, O", "type": "nitration of the aromatic ring with nitric acid", "heat_of_reaction_kcal_per_mol": -28.9}
{"reaction": "CC(=O)Nc1ccc2c(N(C)C)c[nH]c2c1 + chlorine, ClCl -> CN(C)c1c[nH]c2cc(NC(=O)CCl)ccc12 + hydrogen chloride, Cl", "type": "chlorination of a saturated carbon", "heat_of_reaction_kcal_per_mol": -27.3}
{"reaction": "CC(=O)Nc1ccc2c(N(C)C)c[nH]c2c1 + nitric acid, O[N+](=O)[O-] -> CC(=O)Nc1ccc2c(N(C)C)c([N+](=O)[O-])[nH]c2c1 + water, O", "type": "nitration of the aromatic ring with nitric acid", "heat_of_reaction_kcal_per_mol": -28.2}
{"reaction": "CC(=O)Nc1ccc2c(N(C)C)c[nH]c2c1 + nitric acid, O[N+](=O)[O-] -> CC(=O)Nc1ccc2c(N(C)C)c[nH]c2c1[N+](=O)[O-] + water, O", "type": "nitration of the aromatic ring with nitric acid", "heat_of_reaction_kcal_per_mol": -33.4}
{"reaction": "CC(=O)Nc1ccc2c(N(C)C)c[nH]c2c1 + methane, C -> ethane, CC + CN(C)c1c[nH]c2cc(NC=O)ccc12", "type": "exchange of groups with methane", "heat_of_reaction_kcal_per_mol": 8.5}
{"reaction": "CC(=O)Nc1ccc2c(NC(C)=O)c[nH]c2c1 + water, O -> CC(=O)Nc1c[nH]c2cc(N)ccc12 + acetic acid, CC(=O)O", "type": "hydrolysis of the C(=O)-N bond", "heat_of_reaction_kcal_per_mol": 2.7}
{"reaction": "CC(=O)Nc1ccc2c(NC(C)=O)c[nH]c2c1 + water, O -> CC(=O)Nc1ccc2c(N)c[nH]c2c1 + acetic acid, CC(=O)O", "type": "hydrolysis of the C(=O)-N bond", "heat_of_reaction_kcal_per_mol": 5.4}
{"reaction": "CC(=O)Nc1ccc2c(NC(C)=O)c[nH]c2c1 + chlorine, ClCl -> CC(=O)Nc1ccc2c(NC(C)=O)c(Cl)[nH]c2c1 + hydrogen chloride, Cl", "type": "chlorination of the aromatic ring", "heat_of_reaction_kcal_per_mol": -25.7}
{"reaction": "CC(=O)Nc1ccc2c(NC(C)=O)c[nH]c2c1 + nitric acid, O[N+](=O)[O-] -> CC(=O)Nc1cc([N+](=O)[O-])c2c(NC(C)=O)c[nH]c2c1 + water, O", "type": "nitration of the aromatic ring with nitric acid", "heat_of_reaction_kcal_per_mol": -31.7}